Molecules relaxed and distorted, computed positions (Å). Atoms in the order of the SMILES, hydrogens last

## O=C(Cc1ccc([N+](=O)[O-])cc1)O/N=C/[N+](=O)[O-]

0.35 eV higher:
O1: at (3.00, 0.75, -2.03)
C2: at (2.03, 1.11, -1.44)
C3: at (1.88, 1.14, 0.06)
C4: at (1.04, -0.02, 0.54)
C5: at (1.51, -1.33, 0.37)
C6: at (0.75, -2.41, 0.80)
C7: at (-0.47, -2.16, 1.41)
N8: at (-1.28, -3.30, 1.87)
O9: at (-2.33, -3.06, 2.43)
O10: at (-0.84, -4.42, 1.65)
C11: at (-0.96, -0.88, 1.60)
C12: at (-0.19, 0.19, 1.15)
O13: at (0.93, 1.48, -2.21)
N14: at (-0.13, 1.91, -1.45)
C15: at (-1.14, 2.14, -2.19)
N16: at (-2.35, 2.60, -1.51)
O17: at (-3.38, 2.85, -2.34)
O18: at (-2.34, 2.72, -0.30)
H19: at (2.89, 1.06, 0.46)
H20: at (1.44, 2.08, 0.38)
H21: at (2.46, -1.50, -0.11)
H22: at (1.09, -3.42, 0.68)
H23: at (-1.92, -0.73, 2.07)
H24: at (-0.57, 1.20, 1.27)
H25: at (-1.22, 2.03, -3.26)

Relaxed:
O1: at (3.00, 0.75, -2.03)
C2: at (2.03, 1.11, -1.44)
C3: at (1.88, 1.14, 0.06)
C4: at (1.04, -0.02, 0.54)
C5: at (1.51, -1.33, 0.37)
C6: at (0.75, -2.41, 0.80)
C7: at (-0.47, -2.16, 1.41)
N8: at (-1.28, -3.30, 1.87)
O9: at (-2.33, -3.06, 2.43)
O10: at (-0.84, -4.42, 1.65)
C11: at (-0.96, -0.88, 1.60)
C12: at (-0.19, 0.19, 1.15)
O13: at (0.93, 1.48, -2.21)
N14: at (-0.13, 1.91, -1.45)
C15: at (-1.14, 2.14, -2.19)
N16: at (-2.35, 2.60, -1.51)
O17: at (-3.29, 2.82, -2.27)
O18: at (-2.34, 2.72, -0.30)
H19: at (2.89, 1.06, 0.46)
H20: at (1.44, 2.08, 0.38)
H21: at (2.46, -1.50, -0.11)
H22: at (1.09, -3.42, 0.68)
H23: at (-1.92, -0.73, 2.07)
H24: at (-0.57, 1.20, 1.27)
H25: at (-1.22, 2.03, -3.26)

## Cc1ccc([C@H](O)Cc2cccs2)cc1

Relaxed:
C1: at (4.70, 1.90, -0.68)
C2: at (3.27, 1.47, -0.52)
C3: at (2.50, 1.14, -1.64)
C4: at (1.16, 0.78, -1.49)
C5: at (0.56, 0.75, -0.24)
C6: at (-0.86, 0.29, -0.10)
O7: at (-1.44, 0.95, 1.02)
C8: at (-0.94, -1.23, 0.08)
C9: at (-2.34, -1.71, 0.24)
C10: at (-3.05, -1.88, 1.40)
C11: at (-4.41, -2.26, 1.18)
C12: at (-4.71, -2.35, -0.15)
S13: at (-3.35, -2.00, -1.13)
C14: at (1.33, 1.08, 0.88)
C15: at (2.66, 1.44, 0.73)
H16: at (5.14, 1.47, -1.57)
H17: at (5.29, 1.60, 0.18)
H18: at (4.77, 2.99, -0.76)
H19: at (2.94, 1.16, -2.62)
H20: at (0.57, 0.54, -2.37)
H21: at (-1.41, 0.56, -1.01)
H22: at (-2.31, 0.56, 1.16)
H23: at (-0.36, -1.50, 0.97)
H24: at (-0.46, -1.71, -0.78)
H25: at (-2.60, -1.76, 2.38)
H26: at (-5.12, -2.44, 1.97)
H27: at (-5.65, -2.62, -0.60)
H28: at (0.87, 1.07, 1.86)
H29: at (3.24, 1.70, 1.61)

5.80 eV higher:
C1: at (4.66, 1.89, -0.53)
C2: at (3.22, 1.58, -0.55)
C3: at (2.53, 1.23, -1.66)
C4: at (1.26, 0.74, -1.48)
C5: at (0.46, 0.87, -0.30)
C6: at (-0.83, 0.35, -0.13)
O7: at (-1.47, 1.06, 1.13)
C8: at (-0.94, -1.23, -0.08)
C9: at (-2.21, -1.72, 0.31)
C10: at (-3.08, -2.01, 1.42)
C11: at (-4.51, -2.19, 1.07)
C12: at (-4.71, -2.33, -0.22)
S13: at (-3.45, -1.98, -1.00)
C14: at (1.32, 0.99, 0.89)
C15: at (2.69, 1.26, 0.70)
H16: at (5.08, 1.55, -1.57)
H17: at (5.15, 1.52, 0.24)
H18: at (4.84, 3.00, -0.67)
H19: at (2.91, 1.08, -2.63)
H20: at (0.55, 0.45, -2.44)
H21: at (-1.38, 0.53, -0.99)
H22: at (-2.33, 0.57, 1.09)
H23: at (-0.31, -1.49, 0.98)
H24: at (-0.48, -1.63, -0.82)
H25: at (-2.60, -1.64, 2.45)
H26: at (-5.13, -2.46, 2.03)
H27: at (-5.67, -2.59, -0.53)
H28: at (0.95, 1.14, 1.89)
H29: at (3.28, 1.62, 1.71)